A distorted molecule, calculated positions (Å) and forces (kcal/mol/Å, ±0.2). Atoms in the order of the SMILES, hydrogens last

# C=C[C@H](COC)O/C=C/COC

Energy above the relaxed shape: 126.7 kcal/mol

atom x y z Fx Fy Fz
C1 -1.231 3.338 2.038 15.5 -9.5 2.4
C2 -1.638 2.831 0.929 -39.0 -65.5 -80.3
C3 -1.075 1.599 0.113 86.0 79.6 -52.5
C4 -2.015 0.434 0.012 70.2 20.5 -23.5
O5 -1.448 -0.485 -0.864 7.9 4.8 -17.0
C6 -2.099 -1.716 -0.763 -5.4 14.0 -171.5
O7 0.299 1.265 0.587 -157.1 84.9 124.5
C8 1.204 0.677 -0.020 70.2 -78.4 48.5
C9 2.099 -0.024 0.722 9.2 14.5 -372.5
C10 3.162 -0.642 -0.340 -92.8 -73.6 117.4
O11 3.067 -2.102 -0.194 -45.7 -28.9 -27.6
C12 1.720 -2.756 -0.818 86.8 197.3 -32.2
H13 -1.739 4.081 2.553 -12.6 27.1 19.6
H14 -0.373 2.853 2.325 49.3 -7.7 38.5
H15 -2.588 3.122 0.509 -4.7 6.5 -7.3
H16 -0.617 2.027 -0.920 -56.3 -18.7 32.4
H17 -2.996 0.729 -0.146 -45.1 12.6 -21.0
H18 -1.947 -0.006 0.918 -6.5 -30.6 81.3
H19 -2.068 -2.120 0.136 0.9 -42.8 96.9
H20 -3.114 -1.554 -1.194 3.3 -10.9 20.3
H21 -1.619 -2.400 -1.585 -13.7 24.1 43.0
H22 1.114 0.718 -1.027 10.9 -7.3 -76.8
H23 2.283 -0.067 1.600 40.6 -11.8 248.1
H24 3.163 -0.460 -1.324 -28.4 34.9 -83.8
H25 4.117 -0.516 -0.081 86.4 19.8 35.9
H26 1.858 -3.678 -0.665 19.8 -160.9 26.5
H27 0.964 -2.287 -0.290 -40.2 14.1 17.8
H28 1.772 -2.457 -1.882 -9.3 -8.1 12.7

Bond to hydrogen, length, relaxed length, force on H away from its neighbour:
C1–H13 1.037 1.079 35.3
C1–H14 1.027 1.080 55.6
C2–H15 1.079 1.084 8.7
C3–H16 1.208 1.097 -55.7
C4–H17 1.037 1.098 49.5
C4–H18 1.009 1.096 85.9
C6–H19 0.986 1.094 105.9
C6–H20 1.115 1.094 -12.4
C6–H21 1.172 1.086 -49.8
C8–H22 1.012 1.085 75.2
C9–H23 0.898 1.082 251.4
C10–H24 1.001 1.097 88.7
C10–H25 0.997 1.089 94.5
C12–H26 0.945 1.086 164.2
C12–H27 1.035 1.092 44.9
C12–H28 1.106 1.096 -14.8